**Computed reaction enthalpies from bond strengths (isolated molecules, 298.15 K, bond dissociation enthalpies in kJ/mol, ±3 kJ/mol)**

C=C(C)CC(O)(C#N)S(C)(=O)=O + chlorine, ClCl -> C=C(C)C(Cl)C(O)(C#N)S(C)(=O)=O + hydrogen chloride, Cl
Broken: C-H in C=C(C)CC(O)(C#N)S(C)(=O)=O 374.6, Cl-Cl in chlorine, ClCl 242.0
Formed: C-Cl in C=C(C)C(Cl)C(O)(C#N)S(C)(=O)=O 294.0, H-Cl in hydrogen chloride, Cl 431.1
ΔH = 616.6 - 725.1 = -108.5 kJ/mol

O=[N+]([O-])c1ccnc(-c2ccccc2)c1 + bromine, BrBr -> O=[N+]([O-])c1ccnc(-c2ccccc2)c1Br + hydrogen bromide, Br
Broken: C-H in O=[N+]([O-])c1ccnc(-c2ccccc2)c1 479.2, Br-Br in bromine, BrBr 192.5
Formed: C-Br in O=[N+]([O-])c1ccnc(-c2ccccc2)c1Br 307.8, H-Br in hydrogen bromide, Br 364.7
ΔH = 671.7 - 672.5 = -0.8 kJ/mol